Car of single atoms of C and N, C10N16, computed

Start (Å):
N (-5.29, -0.05, -0.01); N (-3.72, 0.11, -0.06); C (-2.20, -0.09, 0.03); N (-0.63, 0.10, -0.04); C (0.83, -0.07, 0.02); C (2.40, 0.10, -0.07); N (4.08, 0.03, -0.06); C (5.26, 0.34, 0.01); N (5.15, 1.85, 0.03); N (3.90, 2.18, 0.09); N (2.51, 2.22, 0.07); N (1.87, 3.58, -0.01); N (0.58, 4.27, -0.04); N (-0.95, 4.23, -0.06); N (-2.28, 3.77, 0.01); N (-2.94, 2.50, 0.04); N (-4.18, 2.11, -0.03); N (-5.17, 1.55, -0.03); C (-1.54, -1.47, 0.04); C (-4.54, -1.59, -0.12); C (-3.93, -2.94, 0.03); N (-2.32, -2.76, -0.01); C (4.51, -1.60, 0.00); C (1.72, -1.60, 0.02); C (2.29, -2.97, 0.01); N (3.94, -2.82, -0.03)

Relaxed: C10N7, N3 and 3 N2
Energy released: 47.1 eV, ±2%


Spiral of single atoms of C, C29

Start (Å):
C -0.25 0.65 0.00
C -1.11 -0.07 -0.01
C -0.93 -1.14 -0.02
C 0.28 -1.67 -0.10
C 1.14 -1.40 -0.05
C 2.06 -0.68 0.02
C 2.25 0.37 -0.06
C 1.95 1.65 0.06
C 1.09 2.45 0.12
C 0.02 2.89 -0.16
C -1.05 2.79 0.11
C -2.11 2.21 0.01
C -2.96 1.41 -0.07
C -3.35 0.22 0.06
C -3.40 -0.91 0.01
C -3.00 -2.10 -0.05
C -2.31 -2.98 0.00
C -1.21 -3.51 -0.04
C -0.23 -3.87 -0.02
C 0.95 -4.06 -0.03
C 2.24 -3.57 -0.10
C 3.11 -2.95 0.10
C 3.87 -2.10 -0.09
C 4.50 -1.07 -0.02
C 4.52 0.19 -0.07
C 4.46 1.37 0.03
C 4.12 2.53 0.06
C 3.38 3.46 -0.01
C 2.63 4.29 0.01

Relaxed: C29
Energy released: 46.3 eV, ±2%

Relaxed positions (Å):
C -0.14 -1.52 -1.36
C 0.78 -0.63 -1.25
C 1.70 0.27 -1.04
C 2.58 1.13 -0.80
C 3.55 1.99 -0.40
C 3.17 3.35 -0.26
C 2.34 4.25 -0.17
C 1.20 4.97 -0.09
C -0.01 5.17 -0.04
C -1.35 5.01 -0.01
C -2.44 4.43 -0.00
C -3.41 3.50 0.00
C -3.99 2.42 0.00
C -4.33 1.11 0.01
C -4.30 -0.12 0.02
C -4.00 -1.43 0.05
C -3.45 -2.53 0.10
C -2.62 -3.59 0.18
C -1.68 -4.36 0.26
C -0.47 -4.95 0.36
C 0.71 -5.25 0.47
C 2.06 -5.22 0.57
C 3.25 -4.93 0.65
C 4.39 -4.21 0.68
C 5.23 -3.32 0.67
C 5.75 -2.07 0.57
C 5.88 -0.86 0.43
C 5.47 0.41 0.18
C 4.79 1.39 -0.07


Spring of single atoms of Ca and F, Ca12F12

Start (Å):
Ca 2.64 2.04 0.51
F 1.03 3.16 0.88
Ca -1.23 3.06 1.27
F -2.69 1.78 1.78
Ca -3.31 -0.25 2.18
F -2.45 -2.25 2.68
Ca -0.60 -3.30 3.09
F 1.38 -2.92 3.60
Ca 2.86 -1.36 4.05
F 3.24 0.51 4.48
Ca 2.25 2.34 4.87
F 0.36 3.34 5.41
Ca -1.66 2.69 5.73
F -3.07 1.20 6.09
Ca -3.21 -0.77 6.62
F -1.91 -2.66 7.07
Ca 0.02 -3.38 7.62
F 1.91 -2.72 8.15
Ca 3.15 -0.97 8.38
F 3.19 1.17 8.82
Ca 1.87 2.81 9.32
F -0.29 3.27 9.71
Ca -2.13 2.55 10.21
F -3.28 0.71 10.66

Relaxed: Ca12F12
Energy released: 7.6 eV, ±2%

Relaxed positions (Å):
Ca -1.52 1.70 1.79
F -3.56 1.09 1.94
Ca -4.01 -0.14 3.63
F -4.44 -2.23 3.57
Ca -2.90 -3.65 4.00
F -1.60 -3.27 2.38
Ca -0.15 -1.73 2.76
F 1.97 -1.98 2.97
Ca 2.78 -1.13 4.74
F 3.73 0.76 4.78
Ca 2.68 2.38 5.75
F 2.39 3.91 4.27
Ca 0.32 4.26 3.90
F 0.36 2.68 5.59
Ca -1.07 0.80 5.85
F -0.70 -0.70 7.47
Ca -0.55 -2.83 6.80
F 0.77 -2.73 8.51
Ca 1.28 -0.64 8.49
F 1.74 0.71 10.11
Ca 2.18 2.73 9.62
F 0.45 3.95 9.43
Ca -0.41 3.89 7.46
F -1.67 2.21 7.39

Heated to 2200 K, 1.5 ps at each temperature: Ca11F11 and CaF